Computed bond lengths and angles (gas phase, atoms numbered as in the SMILES, hydrogens last):

**CO[C@@H]1[C@H](NS(=O)(=O)c2cccc(C#N)c2)CC[C@H]1C(F)F**

bond     length (Å)
C1-O2    1.416
O2-C3    1.415
C3-C4    1.537
C4-N5    1.454
N5-S6    1.629
S6=O7    1.424
S6=O8    1.425
S6-C9    1.771
C9:C10   1.390
C10:C11  1.392
C11:C12  1.387
C12:C13  1.399
C13-C14  1.435
C14#N15  1.158
C13:C16  1.394
C4-C17   1.524
C17-C18  1.526
C18-C19  1.546
C19-C20  1.504
C20-F21  1.361
C20-F22  1.366
C19-C3   1.544
C16:C9   1.390

angle      value (degrees)
C1-O2-C3   112.7
O2-C3-C4   106.8
O2-C3-C19  111.8
C4-C3-C19  104.2
C3-C4-N5   113.9
C3-C4-C17  103.6
N5-C4-C17  113.2
C4-N5-S6   119.4
N5-S6-O7   105.9
N5-S6-O8   107.6
N5-S6-C9   105.3
O7-S6-O8   122.6
O7-S6-C9   107.9
O8-S6-C9   106.5

**CO[C@H]1[C@@H](C(F)F)CC[C@H]1NS(=O)(=O)c1cccc(C#N)c1**

bond     length (Å)
C1-O2    1.419
O2-C3    1.420
C3-C4    1.530
C4-C5    1.500
C5-F6    1.359
C5-F7    1.364
C4-C8    1.544
C8-C9    1.540
C9-C10   1.532
C10-N11  1.452
N11-S12  1.623
S12=O13  1.425
S12=O14  1.424
S12-C15  1.772
C15:C16  1.392
C16:C17  1.390
C17:C18  1.389
C18:C19  1.396
C19-C20  1.435
C20#N21  1.158
C19:C22  1.396
C10-C3   1.533
C22:C15  1.388

angle       value (degrees)
C1-O2-C3    113.9
O2-C3-C4    112.1
O2-C3-C10   106.8
C4-C3-C10   101.5
C3-C4-C5    114.2
C3-C4-C8    104.9
C5-C4-C8    112.5
C4-C5-F6    109.9
C4-C5-F7    110.4
F6-C5-F7    106.8
C4-C8-C9    105.8
C8-C9-C10   105.2
C9-C10-N11  112.0
C9-C10-C3   103.5